**Conformers (calculated, gas phase, atoms numbered as in the SMILES, hydrogens last, from a machine-learned potential, ±0.1 kcal/mol)**

CC#CCNC(=O)COC(F)(F)F:

conformer: shape | ΔE (kcal/mol)
1: C3-C4-N5-C6 -167°; C4-N5-C6-O7 0°; N5-C6-C8-O9 5°; C6-C8-O9-C10 -174°; C8-O9-C10-F11 -178° | 0.00
2: C3-C4-N5-C6 165°; C4-N5-C6-O7 0°; N5-C6-C8-O9 -3°; C6-C8-O9-C10 177°; C8-O9-C10-F11 60° | 0.00
3: C3-C4-N5-C6 115°; C4-N5-C6-O7 4°; N5-C6-C8-O9 -2°; C6-C8-O9-C10 175°; C8-O9-C10-F11 -62° | 0.25
4: C3-C4-N5-C6 -180°; C4-N5-C6-O7 -1°; N5-C6-C8-O9 -5°; C6-C8-O9-C10 -106°; C8-O9-C10-F11 177° | 0.45
5: C3-C4-N5-C6 161°; C4-N5-C6-O7 1°; N5-C6-C8-O9 3°; C6-C8-O9-C10 108°; C8-O9-C10-F11 -177° | 0.51

CC#CCNC(=O)CS:

1: C3-C4-N5-C6 -168°; C4-N5-C6-O7 -1°; N5-C6-C8-S9 17°; C6-C8-S9-H18 71° | 0.00
2: C3-C4-N5-C6 129°; C4-N5-C6-O7 4°; N5-C6-C8-S9 16°; C6-C8-S9-H18 72° | 0.11
3: C3-C4-N5-C6 128°; C4-N5-C6-O7 4°; N5-C6-C8-S9 16°; C6-C8-S9-H18 71° | 0.12
4: C3-C4-N5-C6 180°; C4-N5-C6-O7 -6°; N5-C6-C8-S9 -104°; C6-C8-S9-H18 -54° | 1.28
5: C3-C4-N5-C6 -171°; C4-N5-C6-O7 1°; N5-C6-C8-S9 126°; C6-C8-S9-H18 46° | 1.37

CC#CCNC(=O)Cc1ccc(OC)cc1:

1: C3-C4-N5-C6 167°; C4-N5-C6-O7 0°; N5-C6-C8-C9 -4°; C6-C8-C9-C10 87°; C11-C12-O13-C14 180° | 0.00
2: C3-C4-N5-C6 -168°; C4-N5-C6-O7 0°; N5-C6-C8-C9 5°; C6-C8-C9-C10 87°; C11-C12-O13-C14 -180° | 0.02
3: C3-C4-N5-C6 -161°; C4-N5-C6-O7 0°; N5-C6-C8-C9 0°; C6-C8-C9-C10 91°; C11-C12-O13-C14 -1° | 0.04
4: C3-C4-N5-C6 149°; C4-N5-C6-O7 2°; N5-C6-C8-C9 -5°; C6-C8-C9-C10 -94°; C11-C12-O13-C14 -1° | 0.13
5: C3-C4-N5-C6 137°; C4-N5-C6-O7 3°; N5-C6-C8-C9 -4°; C6-C8-C9-C10 85°; C11-C12-O13-C14 180° | 0.22

CC(=O)CC(=O)NCC(=O)O:

1: C1-C2-C4-C5 -162°; C2-C4-C5-O6 165°; C4-C5-N7-C8 176°; C5-N7-C8-C9 77°; N7-C8-C9-O10 123°; hydrogen bond N7-H···O3 1.91 Å; hydrogen bond O11-H···O6 1.75 Å | 0.00
2: C1-C2-C4-C5 142°; C2-C4-C5-O6 -145°; C4-C5-N7-C8 -171°; C5-N7-C8-C9 73°; N7-C8-C9-O10 7°; hydrogen bond N7-H···O3 1.95 Å | 0.27
3: C1-C2-C4-C5 167°; C2-C4-C5-O6 -172°; C4-C5-N7-C8 170°; C5-N7-C8-C9 -75°; N7-C8-C9-O10 -8°; hydrogen bond N7-H···O3 1.92 Å | 0.72
4: C1-C2-C4-C5 -79°; C2-C4-C5-O6 72°; C4-C5-N7-C8 177°; C5-N7-C8-C9 178°; N7-C8-C9-O10 0° | 1.03

CC(=O)CC(=O)NCC(F)(F)F:

1: C1-C2-C4-C5 -155°; C2-C4-C5-O6 155°; C4-C5-N7-C8 -178°; C5-N7-C8-C9 109°; N7-C8-C9-F10 60°; hydrogen bond N7-H···O3 1.92 Å | 0.00
2: C1-C2-C4-C5 -148°; C2-C4-C5-O6 153°; C4-C5-N7-C8 178°; C5-N7-C8-C9 -103°; N7-C8-C9-F10 60°; hydrogen bond N7-H···O3 1.93 Å | 0.01
3: C1-C2-C4-C5 140°; C2-C4-C5-O6 -147°; C4-C5-N7-C8 -177°; C5-N7-C8-C9 101°; N7-C8-C9-F10 60°; hydrogen bond N7-H···O3 1.95 Å | 0.03

CC(=O)CC(=O)NCC(N)=O:

1: C1-C2-C4-C5 -157°; C2-C4-C5-O6 161°; C4-C5-N7-C8 178°; C5-N7-C8-C9 83°; N7-C8-C9-N10 -62°; hydrogen bond N7-H···O3 1.93 Å; hydrogen bond N10-H···O6 2.01 Å | 0.00
2: C1-C2-C4-C5 -146°; C2-C4-C5-O6 151°; C4-C5-N7-C8 178°; C5-N7-C8-C9 83°; N7-C8-C9-N10 -63°; hydrogen bond N7-H···O3 1.96 Å; hydrogen bond N10-H···O6 2.00 Å | 0.06
3: C1-C2-C4-C5 155°; C2-C4-C5-O6 -92°; C4-C5-N7-C8 -170°; C5-N7-C8-C9 95°; N7-C8-C9-N10 -9°; hydrogen bond N10-H···O3 2.07 Å | 1.10
4: C1-C2-C4-C5 90°; C2-C4-C5-O6 -124°; C4-C5-N7-C8 -162°; C5-N7-C8-C9 63°; N7-C8-C9-N10 -165°; hydrogen bond N7-H···O3 2.28 Å | 2.01